Calculated positions (Å) and forces (eV/Å, ±0.009), distorted molecules. Atoms in the order of the SMILES, hydrogens last

# CP(C)CC(=O)O/N=C/Cl

Energy above the relaxed shape: 7.081 eV

atom,x (Å),y (Å),z (Å),Fx (eV/Å),Fy (eV/Å),Fz (eV/Å)
C1,0.307,-0.990,-1.628,0.485,9.295,7.245
P2,1.959,-0.347,-1.064,-1.888,3.459,3.380
C3,1.752,1.676,-1.287,-5.172,-2.907,-6.163
C4,1.404,-0.096,0.965,-2.760,-1.700,-3.988
C5,0.035,0.483,1.293,-1.582,6.299,-3.860
O6,-0.445,1.717,1.089,3.066,-5.904,1.579
O7,-0.680,-0.563,1.434,-4.541,-3.254,0.787
N8,-2.355,-0.330,1.348,9.083,12.482,-3.198
C9,-2.998,-1.226,1.602,-1.128,-11.422,3.129
Cl10,-4.556,-1.083,1.813,-5.204,0.389,0.292
H11,-0.531,-0.238,-1.473,0.905,-0.865,0.763
H12,0.428,-0.818,-2.505,1.296,0.935,-11.121
H13,0.032,-1.843,-1.424,-2.261,-8.676,2.235
H14,0.708,2.221,-1.095,1.926,-1.944,-0.042
H15,1.828,1.722,-2.557,0.177,0.355,3.408
H16,2.429,2.253,-0.847,3.377,1.812,1.717
H17,2.041,0.478,1.407,4.530,3.192,2.434
H18,1.552,-1.127,1.106,-0.328,-1.117,1.387
H19,-2.571,-2.190,1.853,0.018,-0.427,0.015

Bond to hydrogen, length, relaxed length, force on H away from its neighbour:
C1–H11 1.137 1.090 -1.136
C1–H12 0.902 1.090 11.167
C1–H13 0.919 1.089 9.224
C3–H14 1.193 1.089 -2.580
C3–H15 1.273 1.090 -3.376
C3–H16 0.992 1.089 4.119
C4–H17 0.965 1.088 6.006
C4–H18 1.051 1.088 1.236
C9–H19 1.084 1.082 0.390

# O=C/C=C\C=C\Br

Energy above the relaxed shape: 0.201 eV

atom,x (Å),y (Å),z (Å),Fx (eV/Å),Fy (eV/Å),Fz (eV/Å)
O1,0.749,-2.557,-2.106,-0.328,-0.382,0.110
C2,0.360,-1.772,-1.265,1.232,0.671,-0.915
C3,0.792,-0.368,-1.328,-2.539,0.378,3.767
C4,0.403,0.559,-0.367,1.158,0.134,-1.609
C5,-0.433,0.373,0.790,0.107,-1.598,-0.831
C6,-0.738,1.354,1.607,0.259,1.744,0.386
Br7,-1.836,1.142,3.089,-0.120,0.017,0.211
H8,-0.244,-2.075,-0.424,-0.507,-0.304,0.408
H9,1.419,-0.092,-2.085,1.410,0.605,-1.853
H10,0.784,1.592,-0.496,-0.215,-0.683,0.059
H11,-0.823,-0.610,0.993,-0.127,-0.172,0.039
H12,-0.340,2.365,1.449,-0.332,-0.411,0.226

Bond to hydrogen, length, relaxed length, force on H away from its neighbour:
C2–H8 1.079 1.102 0.687
C3–H9 1.021 1.081 2.403
C4–H10 1.109 1.085 -0.717
C5–H11 1.077 1.081 0.210
C6–H12 1.098 1.080 -0.531

# N=C(CC1CCC1)OCB(O)O

Energy above the relaxed shape: 5.481 eV

atom,x (Å),y (Å),z (Å),Fx (eV/Å),Fy (eV/Å),Fz (eV/Å)
N1,-2.057,-0.238,-1.000,6.414,-1.197,1.244
C2,-0.858,-0.284,-0.285,-3.516,-2.147,0.414
C3,-0.596,0.252,1.166,-0.158,3.124,-3.365
C4,0.441,1.462,0.964,-2.015,-3.857,-5.547
C5,1.855,0.970,0.661,3.420,-0.453,-1.594
C6,2.320,2.356,1.760,0.817,-4.538,-3.559
C7,0.939,1.929,2.115,0.268,9.604,9.450
O8,0.143,-1.198,-0.628,-2.146,2.484,-0.328
C9,-0.134,-1.758,-1.931,-1.740,4.179,-0.579
B10,-1.489,-2.457,-1.934,-4.072,-1.541,-2.941
O11,-2.309,-2.542,-3.179,1.382,-1.292,3.713
O12,-1.921,-3.244,-0.933,6.755,3.579,0.702
H13,-2.699,0.393,-0.608,-0.766,0.982,0.978
H14,-0.260,-0.427,1.923,0.502,-0.613,-0.205
H15,-1.484,0.750,1.526,-0.604,-0.222,0.044
H16,0.232,2.318,0.197,-0.350,-1.870,1.242
H17,2.259,1.174,-0.404,-0.685,-0.820,1.600
H18,2.228,-0.103,1.075,-1.193,2.646,-0.892
H19,2.553,3.032,0.951,-0.609,0.880,0.488
H20,3.203,1.957,2.180,0.682,0.136,1.253
H21,0.830,1.420,3.066,0.350,-0.831,-0.313
H22,0.542,3.059,2.543,-0.472,-2.609,-0.866
H23,-0.103,-0.942,-2.782,-0.085,-1.235,1.782
H24,0.656,-2.334,-2.086,3.259,-2.840,-0.848
H25,-2.089,-1.803,-3.680,0.416,1.743,-1.512
H26,-2.649,-3.704,-0.889,-5.858,-3.291,-0.358

Bond to hydrogen, length, relaxed length, force on H away from its neighbour:
N1–H13 0.982 1.013 1.522
C3–H14 1.071 1.092 0.401
C3–H15 1.080 1.090 0.409
C4–H16 1.168 1.092 -2.123
C5–H17 1.157 1.087 -1.856
C5–H18 1.209 1.090 -3.022
C6–H19 1.080 1.090 0.054
C6–H20 1.056 1.087 1.017
C7–H21 1.084 1.091 0.080
C7–H22 1.272 1.088 -2.462
C9–H23 1.179 1.093 -2.142
C9–H24 0.990 1.089 4.386
O11–H25 0.920 0.957 2.324
O12–H26 0.862 0.959 6.683

# COP(=O)(CCCCC#N)OC

Energy above the relaxed shape: 10.205 eV

atom,x (Å),y (Å),z (Å),Fx (eV/Å),Fy (eV/Å),Fz (eV/Å)
C1,1.203,-1.795,-2.584,-3.598,-1.867,0.271
O2,0.580,-0.712,-1.964,1.868,4.765,2.397
P3,0.924,-0.316,-0.313,-12.083,-0.705,-6.979
O4,0.380,-1.423,0.378,-5.342,-3.200,3.224
C5,0.276,1.321,-0.112,-13.342,-13.747,10.873
C6,-1.203,1.353,-0.540,0.781,8.687,1.076
C7,-2.387,0.672,-0.094,5.744,-8.077,3.665
C8,-2.223,0.273,1.505,-0.835,5.384,-2.390
C9,-2.060,1.564,2.264,-1.552,-4.044,-2.183
N10,-2.111,2.614,2.669,0.290,3.732,1.703
O11,2.222,-0.549,0.006,15.155,3.786,-1.572
C12,2.980,-0.718,1.114,-0.589,-9.251,-2.876
H13,2.262,-1.958,-2.541,0.327,0.072,0.557
H14,0.825,-1.827,-3.591,0.569,0.609,-0.828
H15,0.454,-2.506,-2.162,1.994,-1.490,-0.062
H16,0.305,1.278,1.058,0.233,0.920,-1.905
H17,0.867,1.774,-0.485,12.304,11.829,-8.345
H18,-1.278,1.387,-1.565,0.336,0.265,-2.460
H19,-1.398,2.611,-0.196,0.293,-2.968,-1.179
H20,-3.328,1.019,-0.206,-2.557,1.165,-1.204
H21,-1.981,-0.423,-0.599,-2.691,2.052,1.170
H22,-1.385,-0.169,1.799,3.592,-2.858,0.038
H23,-3.027,-0.259,1.814,-2.455,-1.356,1.106
H24,3.967,-1.032,0.909,1.144,0.602,-0.648
H25,2.883,-0.157,1.884,-1.045,4.194,4.531
H26,2.463,-1.781,1.236,1.461,1.502,2.022

Bond to hydrogen, length, relaxed length, force on H away from its neighbour:
C1–H13 1.072 1.088 0.334
C1–H14 1.076 1.084 0.557
C1–H15 1.116 1.088 -0.413
C5–H16 1.171 1.093 -1.931
C5–H17 0.833 1.091 18.903
C6–H18 1.028 1.090 2.436
C6–H19 1.319 1.091 -3.182
C7–H20 1.009 1.090 2.918
C7–H21 1.272 1.090 -3.089
C8–H22 0.992 1.089 4.319
C8–H23 1.012 1.090 3.000
C12–H24 1.056 1.084 1.016
C12–H25 0.958 1.088 6.206
C12–H26 1.188 1.086 -1.772

# CN(C)[C@@H]1CC[C@@H](C(=O)O)C1

Energy above the relaxed shape: 5.854 eV

atom,x (Å),y (Å),z (Å),Fx (eV/Å),Fy (eV/Å),Fz (eV/Å)
C1,2.115,-1.847,0.735,-3.592,-7.626,1.574
N2,0.705,-1.672,0.492,1.632,3.182,3.646
C3,0.182,-2.603,-0.316,-6.041,-4.541,4.635
C4,0.433,-0.293,0.081,-1.634,-7.531,-5.562
C5,0.931,0.730,0.737,7.868,6.593,5.679
C6,0.215,1.901,0.226,-1.331,4.469,1.266
C7,-1.361,1.396,0.230,2.823,1.640,-4.074
C8,-1.931,2.154,-1.126,0.459,-0.658,5.549
O9,-2.248,1.600,-2.127,0.001,1.007,-0.686
O10,-2.080,3.523,-0.735,-2.330,-1.732,-6.562
C11,-1.057,-0.077,-0.014,-2.421,-1.261,0.335
H12,2.489,-1.243,1.379,1.930,4.041,4.388
H13,2.428,-3.040,1.206,-1.375,3.314,-1.244
H14,2.679,-1.815,-0.058,2.981,0.240,-4.961
H15,0.517,-2.746,-1.212,2.549,-0.850,-5.416
H16,0.116,-3.571,0.311,1.134,0.699,-1.267
H17,-0.950,-2.628,-0.398,0.966,1.184,-0.156
H18,0.932,-0.284,-0.887,-0.520,0.428,-1.211
H19,0.894,0.593,1.806,-0.785,0.255,0.745
H20,2.233,0.992,0.727,-3.522,-1.016,-0.634
H21,0.603,2.231,-0.789,-0.790,-0.680,0.979
H22,0.330,2.893,0.901,-0.176,-2.276,-1.437
H23,-1.880,1.755,1.096,-0.249,-0.170,0.330
H24,-2.595,3.733,-1.740,1.929,0.256,4.121
H25,-1.466,-0.421,-0.991,0.202,0.340,0.717
H26,-1.512,-0.737,0.781,0.295,0.695,-0.753

Bond to hydrogen, length, relaxed length, force on H away from its neighbour:
C1–H12 0.959 1.087 6.245
C1–H13 1.320 1.087 -3.764
C1–H14 0.974 1.102 5.775
C3–H15 0.967 1.102 6.026
C3–H16 1.155 1.087 -1.338
C3–H17 1.135 1.087 -0.978
C4–H18 1.089 1.107 0.842
C5–H19 1.078 1.093 0.733
C5–H20 1.328 1.088 -3.648
C6–H21 1.136 1.093 -1.343
C6–H22 1.205 1.088 -2.695
C7–H23 1.072 1.090 0.330
O10–H24 1.149 0.966 -4.424
C11–H25 1.114 1.087 -0.808
C11–H26 1.129 1.091 -1.055

# COCCOC(=O)/C=C\C1CCC1

Energy above the relaxed shape: 9.295 eV

atom,x (Å),y (Å),z (Å),Fx (eV/Å),Fy (eV/Å),Fz (eV/Å)
C1,-0.596,3.259,3.678,11.355,-10.646,2.461
O2,0.266,3.465,2.565,-2.901,-2.383,-2.706
C3,-0.581,3.126,1.385,5.969,-5.997,0.628
C4,0.304,3.097,0.126,-1.536,-3.126,1.835
O5,0.977,1.763,0.139,8.192,11.711,5.440
C6,0.569,0.734,-0.202,-7.029,-7.406,-5.416
O7,-0.555,0.711,-0.694,-1.784,-1.530,-0.559
C8,1.471,-0.397,-0.142,-1.060,7.385,2.575
C9,1.334,-1.521,-0.576,2.057,-11.864,-6.245
C10,0.308,-2.132,-1.525,-4.098,6.939,3.245
C11,-0.663,-2.898,-0.643,-0.551,-6.814,-1.015
C12,-0.694,-3.834,-2.064,-8.053,-0.229,-0.571
C13,0.372,-3.067,-2.618,4.964,-2.581,-0.282
H14,-1.250,2.206,3.941,2.548,2.456,-1.142
H15,0.278,3.624,4.413,-2.370,-1.769,-0.071
H16,-1.144,3.920,3.737,-10.330,11.420,0.630
H17,-1.188,2.116,1.434,1.672,1.535,0.388
H18,-1.254,3.767,1.251,-5.431,5.849,-0.784
H19,-0.350,2.864,-0.661,-0.962,1.023,-1.576
H20,0.970,3.940,0.085,0.637,-0.382,-0.304
H21,2.224,0.006,0.362,3.929,0.279,2.370
H22,2.212,-2.410,-0.537,-1.863,2.654,0.582
H23,-0.446,-1.293,-1.824,1.619,-0.744,0.225
H24,-1.690,-2.717,-0.225,1.390,0.778,-0.617
H25,-0.243,-3.822,-0.102,0.198,2.086,0.491
H26,-1.052,-4.892,-2.278,1.834,0.534,1.053
H27,-1.665,-3.462,-2.576,1.057,0.258,0.587
H28,0.317,-2.805,-3.673,0.524,0.241,0.273
H29,1.277,-3.667,-2.291,0.024,0.325,-1.493

Bond to hydrogen, length, relaxed length, force on H away from its neighbour:
C1–H14 1.267 1.094 -3.593
C1–H15 1.199 1.086 -2.310
C1–H16 0.861 1.094 15.392
C3–H17 1.179 1.094 -2.159
C3–H18 0.939 1.098 7.997
C4–H19 1.049 1.088 1.554
C4–H20 1.075 1.086 0.107
C8–H21 0.992 1.080 4.301
C9–H22 1.250 1.086 -3.178
C10–H23 1.167 1.084 -1.639
C11–H24 1.123 1.086 -1.375
C11–H25 1.150 1.091 -1.373
C12–H26 1.137 1.087 -1.272
C12–H27 1.159 1.088 -1.062
C13–H28 1.088 1.088 -0.233
C13–H29 1.134 1.090 -0.583

# CC(C)[C@@H](C=O)CCl

Energy above the relaxed shape: 0.292 eV

atom,x (Å),y (Å),z (Å),Fx (eV/Å),Fy (eV/Å),Fz (eV/Å)
C1,-0.342,-0.125,1.628,1.748,-1.458,0.813
C2,0.600,0.238,0.468,-1.225,-0.668,-0.017
C3,1.812,-0.653,0.464,1.009,-0.366,-1.407
C4,-0.153,0.226,-0.897,-0.245,1.586,1.088
C5,-0.690,-1.099,-1.195,2.353,-1.383,-0.101
O6,-1.833,-1.361,-1.326,-2.657,-0.375,-0.272
C7,-1.297,1.265,-0.986,0.882,-0.883,1.188
Cl8,-0.685,2.907,-0.758,0.024,0.246,0.027
H9,-1.164,0.524,1.757,-0.783,0.912,0.052
H10,0.279,-0.113,2.583,-0.928,-0.077,-1.077
H11,-0.759,-1.149,1.500,0.356,0.552,0.128
H12,0.948,1.223,0.632,0.200,1.192,0.012
H13,1.524,-1.709,0.423,0.194,0.123,-0.065
H14,2.396,-0.513,1.362,0.110,0.069,0.253
H15,2.505,-0.425,-0.423,-1.003,-0.365,1.171
H16,0.583,0.474,-1.629,0.620,0.128,-0.781
H17,0.056,-1.936,-1.293,-0.127,0.509,0.068
H18,-1.755,1.208,-1.936,-0.518,0.043,-0.917
H19,-2.032,1.049,-0.212,-0.011,0.217,-0.162

Bond to hydrogen, length, relaxed length, force on H away from its neighbour:
C1–H9 1.055 1.089 1.177
C1–H10 1.139 1.089 -1.410
C1–H11 1.113 1.092 -0.656
C2–H12 1.057 1.091 1.178
C3–H13 1.095 1.090 -0.167
C3–H14 1.080 1.088 0.279
C3–H15 1.148 1.091 -1.582
C4–H16 1.067 1.096 0.993
C5–H17 1.125 1.102 -0.469
C7–H18 1.056 1.084 1.047
C7–H19 1.089 1.084 -0.151

# COC(=O)/C(O)=C\C(C)=O

Energy above the relaxed shape: 1.165 eV

atom,x (Å),y (Å),z (Å),Fx (eV/Å),Fy (eV/Å),Fz (eV/Å)
C1,-0.967,1.698,1.616,0.106,-0.140,-0.213
O2,-0.457,0.819,0.601,-1.227,-0.831,0.414
C3,0.653,1.237,0.009,-7.813,-14.300,-4.089
O4,1.168,2.138,0.249,9.134,16.023,4.263
C5,1.154,0.331,-1.058,-0.382,-0.942,-0.372
O6,2.288,0.789,-1.636,0.027,0.116,0.060
C7,0.571,-0.802,-1.462,0.177,0.057,-0.090
C8,-0.703,-1.394,-0.936,0.046,0.050,0.025
C9,-0.599,-2.259,0.290,-0.006,-0.024,-0.003
O10,-1.737,-1.250,-1.546,-0.046,-0.022,-0.014
H11,-1.853,1.208,2.001,0.005,0.029,0.018
H12,-1.216,2.661,1.180,-0.032,0.033,0.021
H13,-0.225,1.835,2.397,-0.005,0.014,0.064
H14,2.493,1.627,-1.200,0.055,-0.050,-0.082
H15,1.032,-1.338,-2.284,-0.029,-0.023,0.005
H16,-0.110,-1.713,1.095,-0.007,0.004,-0.008
H17,0.025,-3.124,0.057,-0.011,0.006,0.001
H18,-1.587,-2.591,0.594,0.010,0.000,-0.001

Bond to hydrogen, length, relaxed length, force on H away from its neighbour:
C1–H11 1.083 1.083 -0.011
C1–H12 1.086 1.086 0.028
C1–H13 1.086 1.086 0.044
O6–H14 0.967 0.967 -0.069
C7–H15 1.084 1.084 -0.005
C9–H16 1.089 1.089 -0.007
C9–H17 1.092 1.092 -0.011
C9–H18 1.086 1.086 -0.009